**Calculated bond strengths (isolated molecules, 298.15 K, some bonds left out, from a machine-learned potential, ±1.9 kJ/mol)**

**C=COC(=O)CCN**

bond: radicals formed | bond dissociation enthalpy (kJ/mol)
C-H: [CH]=COC(=O)CCN + hydrogen atom ([H]) | 478
C-H: C=[C]OC(=O)CCN + hydrogen atom ([H]) | 472
C-O: vinyl radical ([CH]=C) + NCCC([O])=O | 424
N-H: C=COC(=O)CC[NH] + hydrogen atom ([H]) | 423
C-C: C=CO[C]=O + [CH2]CN | 400
C-H: C=COC(=O)[CH]CN + hydrogen atom ([H]) | 398
C-H: C=COC(=O)C[CH]N + hydrogen atom ([H]) | 386
C-N: [CH2]CC(=O)OC=C + amino radical ([NH2]) | 364
C-C: [CH2]C(=O)OC=C + [CH2]N | 335
C-O: C=C[O] + NCC[C]=O | 321

**C=COC(=O)CCO**

C-H: [CH]=COC(=O)CCO + hydrogen atom ([H]) | 481
C-H: C=[C]OC(=O)CCO + hydrogen atom ([H]) | 473
O-H: C=COC(=O)CC[O] + hydrogen atom ([H]) | 451
C-O: vinyl radical ([CH]=C) + [O]C(=O)CCO | 427
C-O: [CH2]CC(=O)OC=C + hydroxyl radical ([OH]) | 402
C-C: C=CO[C]=O + [CH2]CO | 402
C-H: C=COC(=O)[CH]CO + hydrogen atom ([H]) | 402
C-H: C=COC(=O)C[CH]O + hydrogen atom ([H]) | 398
C-C: [CH2]C(=O)OC=C + [CH2]O | 355
C-O: C=C[O] + O=[C]CCO | 323

**C=COC(=O)CCl**

C-H: [CH]=COC(=O)CCl + hydrogen atom ([H]) | 478
C-H: C=[C]OC(=O)CCl + hydrogen atom ([H]) | 474
C-O: vinyl radical ([CH]=C) + [O]C(=O)CCl | 423
C-H: C=COC(=O)[CH]Cl + hydrogen atom ([H]) | 381
C-C: C=CO[C]=O + [CH2]Cl | 366
C-Cl: [CH2]C(=O)OC=C + chlorine atom ([Cl]) | 317
C-O: C=C[O] + O=[C]CCl | 311

**C=COC(=O)CN**

C-H: [CH]=COC(=O)CN + hydrogen atom ([H]) | 478
C-H: C=[C]OC(=O)CN + hydrogen atom ([H]) | 473
N-H: C=COC(=O)C[NH] + hydrogen atom ([H]) | 422
C-C: C=CO[C]=O + [CH2]N | 364
C-N: [CH2]C(=O)OC=C + amino radical ([NH2]) | 344
C-H: C=COC(=O)[CH]N + hydrogen atom ([H]) | 334
C-O: C=C[O] + NC[C]=O | 317

**C=COC(=O)COC**

C-H: [CH]=COC(=O)COC + hydrogen atom ([H]) | 478
C-H: C=[C]OC(=O)COC + hydrogen atom ([H]) | 473
C-O: vinyl radical ([CH]=C) + COCC([O])=O | 425
C-H: [CH2]OCC(=O)OC=C + hydrogen atom ([H]) | 409
C-C: C=CO[C]=O + [CH2]OC | 367
C-H: C=COC(=O)[CH]OC + hydrogen atom ([H]) | 365
C-O: C=COC(=O)C[O] + methyl radical ([CH3]) | 357
C-O: [CH2]C(=O)OC=C + methoxy radical (C[O]) | 330
C-O: C=C[O] + COC[C]=O | 314

**C=COC(=O)CS**

C-H: [CH]=COC(=O)CS + hydrogen atom ([H]) | 477
C-H: C=[C]OC(=O)CS + hydrogen atom ([H]) | 474
C-O: vinyl radical ([CH]=C) + [O]C(=O)CS | 420
S-H: C=COC(=O)C[S] + hydrogen atom ([H]) | 367
C-C: C=CO[C]=O + [CH2]S | 357
C-H: C=COC(=O)[CH]S + hydrogen atom ([H]) | 349
C-O: C=C[O] + O=[C]CS | 314
C-S: [CH2]C(=O)OC=C + sulfanyl radical ([SH]) | 286

**C=COC(=O)CSC**

C-H: [CH]=COC(=O)CSC + hydrogen atom ([H]) | 478
C-H: C=[C]OC(=O)CSC + hydrogen atom ([H]) | 473
C-O: vinyl radical ([CH]=C) + CSCC([O])=O | 409
C-H: [CH2]SCC(=O)OC=C + hydrogen atom ([H]) | 397
C-H: C=COC(=O)[CH]SC + hydrogen atom ([H]) | 356
C-C: C=CO[C]=O + [CH2]SC | 355
C-O: C=C[O] + CSC[C]=O | 316
C-S: C=COC(=O)C[S] + methyl radical ([CH3]) | 315
C-S: [CH2]C(=O)OC=C + C[S] | 284

**C=COC(=O)C[N+](=O)[O-]**

C-H: [CH]=COC(=O)C[N+](=O)[O-] + hydrogen atom ([H]) | 478
C-H: C=[C]OC(=O)C[N+](=O)[O-] + hydrogen atom ([H]) | 477
C-O: vinyl radical ([CH]=C) + [O]C(=O)C[N+](=O)[O-] | 433
C-H: C=COC(=O)[CH][N+](=O)[O-] + hydrogen atom ([H]) | 414
C-C: C=CO[C]=O + [CH2][N+](=O)[O-] | 367
C-O: C=C[O] + O=[C]C[N+](=O)[O-] | 317
C-N: [CH2]C(=O)OC=C + O=[N+][O-] | 213